## Calculated reaction enthalpies from bond strengths (isolated molecules, 298.15 K, bond dissociation enthalpies in kJ/mol, ±2 kJ/mol)

N#Cc1nc(N)c[nH]1 + O -> NO + N#Cc1ncc[nH]1
Broken: N-C in N#Cc1nc(N)c[nH]1 459.2, O-H in O 496.4
Formed: N-O in NO 265.9, C-H in N#Cc1ncc[nH]1 494.9
ΔH = 955.6 - 760.8 = 194.8 kJ/mol